## Conformers (computed, gas phase, atoms numbered as in the SMILES, hydrogens last, ±0.1 kcal/mol)

### CS(=O)(=O)C1=C[C@H](S)C1

conformer	shape	relative energy (kcal/mol)
1	C1-S2-C5-C6 118°; C6-C7-S8-H15 -48°	0.00
2	C1-S2-C5-C6 -114°; C6-C7-S8-H15 -49°	0.09
3	C1-S2-C5-C6 111°; C6-C7-S8-H15 73°	0.52
4	C1-S2-C5-C6 -3°; C6-C7-S8-H15 -50°	0.74
5	C1-S2-C5-C6 -114°; C6-C7-S8-H15 -179°	1.21

### CC[C@H]1S[C@H]2CC[C@H](CN)CCC[C@@H]12

conformer	shape	relative energy (kcal/mol)
1	C1-C2-C3-S4 68°; C7-C8-C9-N10 62°; C8-C9-N10-H29 69°	0.00
2	C1-C2-C3-S4 68°; C7-C8-C9-N10 -63°; C8-C9-N10-H29 -57°	0.51
3	C1-C2-C3-S4 175°; C7-C8-C9-N10 -64°; C8-C9-N10-H29 72°	2.72
4	C1-C2-C3-S4 174°; C7-C8-C9-N10 60°; C8-C9-N10-H29 165°	2.73
5	C1-C2-C3-S4 -48°; C7-C8-C9-N10 171°; C8-C9-N10-H29 -57°	2.85

### C=CCN/C=C/c1ccc(Cl)cc1

conformer	shape	relative energy (kcal/mol)
1	C1-C2-C3-N4 -122°; C2-C3-N4-C5 -178°; C3-N4-C5-C6 9°; C5-C6-C7-C8 158°	0.00
2	C1-C2-C3-N4 -1°; C2-C3-N4-C5 -75°; C3-N4-C5-C6 -4°; C5-C6-C7-C8 -156°	0.41
3	C1-C2-C3-N4 -12°; C2-C3-N4-C5 178°; C3-N4-C5-C6 -11°; C5-C6-C7-C8 -158°	0.52
4	C1-C2-C3-N4 -126°; C2-C3-N4-C5 -73°; C3-N4-C5-C6 -11°; C5-C6-C7-C8 22°	0.68
5	C1-C2-C3-N4 -119°; C2-C3-N4-C5 -169°; C3-N4-C5-C6 -11°; C5-C6-C7-C8 -162°	0.96

### NC(=O)NNc1c(C(F)(F)F)cnc2ccccc12

conformer	shape	relative energy (kcal/mol)
1	H20-N1-C2-O3 -13°; N1-C2-N4-N5 -22°; C2-N4-N5-C6 143°; N4-N5-C6-C7 124°; C6-C7-C8-F9 -58°	0.00
2	H20-N1-C2-O3 12°; N1-C2-N4-N5 -172°; C2-N4-N5-C6 -108°; N4-N5-C6-C7 -44°; C6-C7-C8-F9 -156°	0.50
3	H20-N1-C2-O3 -160°; N1-C2-N4-N5 17°; C2-N4-N5-C6 -144°; N4-N5-C6-C7 38°; C6-C7-C8-F9 -83°	2.61

### CCC/C=C\C(=O)Cc1ccccc1

conformer	shape	relative energy (kcal/mol)
1	C1-C2-C3-C4 180°; C2-C3-C4-C5 89°; C4-C5-C6-O7 -14°; C5-C6-C8-C9 69°; C6-C8-C9-C10 -114°	0.00
2	C1-C2-C3-C4 -180°; C2-C3-C4-C5 -90°; C4-C5-C6-O7 17°; C5-C6-C8-C9 -67°; C6-C8-C9-C10 -65°	0.02
3	C1-C2-C3-C4 67°; C2-C3-C4-C5 -105°; C4-C5-C6-O7 -1°; C5-C6-C8-C9 -68°; C6-C8-C9-C10 118°	0.10
4	C1-C2-C3-C4 67°; C2-C3-C4-C5 -116°; C4-C5-C6-O7 -23°; C5-C6-C8-C9 -67°; C6-C8-C9-C10 116°	0.14

### O=C(CF)OC(=O)Cc1ccc(C(F)(F)F)cc1

conformer	shape	relative energy (kcal/mol)
1	O1-C2-C3-F4 -3°; O1-C2-O5-C6 -19°; C2-O5-C6-O7 143°; O5-C6-C8-C9 -45°; C6-C8-C9-C10 -64°	0.00
2	O1-C2-C3-F4 158°; O1-C2-O5-C6 133°; C2-O5-C6-O7 -17°; O5-C6-C8-C9 -78°; C6-C8-C9-C10 -77°	0.02
3	O1-C2-C3-F4 -157°; O1-C2-O5-C6 -133°; C2-O5-C6-O7 17°; O5-C6-C8-C9 -173°; C6-C8-C9-C10 94°	0.28
4	O1-C2-C3-F4 -158°; O1-C2-O5-C6 -133°; C2-O5-C6-O7 17°; O5-C6-C8-C9 -172°; C6-C8-C9-C10 92°	0.33
5	O1-C2-C3-F4 -158°; O1-C2-O5-C6 -132°; C2-O5-C6-O7 14°; O5-C6-C8-C9 -84°; C6-C8-C9-C10 -79°	0.64